Computed bond dissociation enthalpies (isolated molecules, 298.15 K, some bonds left out, machine-learned potential, ±2 kJ/mol)

**NCN1CCN(N)CC1**

{"bond": "N-N", "radicals_formed": "NCN1CC[N]CC1 + amino radical, [NH2]", "bond_dissociation_enthalpy_kj_per_mol": 270}
{"bond": "C-N", "radicals_formed": "[CH2]N + NN1CC[N]CC1", "bond_dissociation_enthalpy_kj_per_mol": 323}
{"bond": "C-N", "radicals_formed": "amino radical, [NH2] + [CH2]N1CCN(N)CC1", "bond_dissociation_enthalpy_kj_per_mol": 338}
{"bond": "N-H", "radicals_formed": "[NH]N1CCN(CN)CC1 + hydrogen atom, [H]", "bond_dissociation_enthalpy_kj_per_mol": 342}
{"bond": "C-H", "radicals_formed": "NCN1[CH]CN(N)CC1 + hydrogen atom, [H]", "bond_dissociation_enthalpy_kj_per_mol": 386}
{"bond": "C-H", "radicals_formed": "N[CH]N1CCN(N)CC1 + hydrogen atom, [H]", "bond_dissociation_enthalpy_kj_per_mol": 387}
{"bond": "C-H", "radicals_formed": "NCN1C[CH]N(N)CC1 + hydrogen atom, [H]", "bond_dissociation_enthalpy_kj_per_mol": 394}
{"bond": "N-H", "radicals_formed": "[NH]CN1CCN(N)CC1 + hydrogen atom, [H]", "bond_dissociation_enthalpy_kj_per_mol": 427}

**C#CC1CCCCC1CN**

{"bond": "C-C", "radicals_formed": "C#CC1[CH]CCCC1 + [CH2]N", "bond_dissociation_enthalpy_kj_per_mol": 346}
{"bond": "C-N", "radicals_formed": "C#CC1CCCCC1[CH2] + amino radical, [NH2]", "bond_dissociation_enthalpy_kj_per_mol": 359}
{"bond": "C-H", "radicals_formed": "C#C[C]1CCCCC1CN + hydrogen atom, [H]", "bond_dissociation_enthalpy_kj_per_mol": 364}
{"bond": "C-H", "radicals_formed": "C#CC1CCCCC1[CH]N + hydrogen atom, [H]", "bond_dissociation_enthalpy_kj_per_mol": 389}
{"bond": "C-H", "radicals_formed": "C#CC1CCCC[C]1CN + hydrogen atom, [H]", "bond_dissociation_enthalpy_kj_per_mol": 413}
{"bond": "N-H", "radicals_formed": "C#CC1CCCCC1C[NH] + hydrogen atom, [H]", "bond_dissociation_enthalpy_kj_per_mol": 415}
{"bond": "C-H", "radicals_formed": "C#CC1CC[CH]CC1CN + hydrogen atom, [H]", "bond_dissociation_enthalpy_kj_per_mol": 415}
{"bond": "C-H", "radicals_formed": "C#CC1CCC[CH]C1CN + hydrogen atom, [H]", "bond_dissociation_enthalpy_kj_per_mol": 415}
{"bond": "C-H", "radicals_formed": "C#CC1C[CH]CCC1CN + hydrogen atom, [H]", "bond_dissociation_enthalpy_kj_per_mol": 416}
{"bond": "C-H", "radicals_formed": "C#CC1[CH]CCCC1CN + hydrogen atom, [H]", "bond_dissociation_enthalpy_kj_per_mol": 419}
{"bond": "C-C", "radicals_formed": "[C]#C + NCC1[CH]CCCC1", "bond_dissociation_enthalpy_kj_per_mol": 523}
{"bond": "C-H", "radicals_formed": "[C]#CC1CCCCC1CN + hydrogen atom, [H]", "bond_dissociation_enthalpy_kj_per_mol": 555}

**COC1CC1NO**

{"bond": "N-O", "radicals_formed": "COC1CC1[NH] + hydroxyl radical, [OH]", "bond_dissociation_enthalpy_kj_per_mol": 243}
{"bond": "O-H", "radicals_formed": "COC1CC1N[O] + hydrogen atom, [H]", "bond_dissociation_enthalpy_kj_per_mol": 317}
{"bond": "N-H", "radicals_formed": "COC1CC1[N]O + hydrogen atom, [H]", "bond_dissociation_enthalpy_kj_per_mol": 334}
{"bond": "C-N", "radicals_formed": "COC1[CH]C1 + [NH]O", "bond_dissociation_enthalpy_kj_per_mol": 334}
{"bond": "C-O", "radicals_formed": "methoxy radical, C[O] + ONC1[CH]C1", "bond_dissociation_enthalpy_kj_per_mol": 397}
{"bond": "C-H", "radicals_formed": "[CH2]OC1CC1NO + hydrogen atom, [H]", "bond_dissociation_enthalpy_kj_per_mol": 407}
{"bond": "C-H", "radicals_formed": "COC1C[C]1NO + hydrogen atom, [H]", "bond_dissociation_enthalpy_kj_per_mol": 430}
{"bond": "C-H", "radicals_formed": "CO[C]1CC1NO + hydrogen atom, [H]", "bond_dissociation_enthalpy_kj_per_mol": 434}
{"bond": "C-H", "radicals_formed": "COC1[CH]C1NO + hydrogen atom, [H]", "bond_dissociation_enthalpy_kj_per_mol": 457}

**COC1(C)CSCN1**

{"bond": "C-O", "radicals_formed": "methyl radical, [CH3] + CC1([O])CSCN1", "bond_dissociation_enthalpy_kj_per_mol": 354}
{"bond": "C-O", "radicals_formed": "methoxy radical, C[O] + C[C]1CSCN1", "bond_dissociation_enthalpy_kj_per_mol": 357}
{"bond": "C-C", "radicals_formed": "CO[C]1CSCN1 + methyl radical, [CH3]", "bond_dissociation_enthalpy_kj_per_mol": 368}
{"bond": "C-H", "radicals_formed": "COC1(C)CS[CH]N1 + hydrogen atom, [H]", "bond_dissociation_enthalpy_kj_per_mol": 383}
{"bond": "C-H", "radicals_formed": "COC1(C)[CH]SCN1 + hydrogen atom, [H]", "bond_dissociation_enthalpy_kj_per_mol": 384}
{"bond": "C-H", "radicals_formed": "[CH2]OC1(C)CSCN1 + hydrogen atom, [H]", "bond_dissociation_enthalpy_kj_per_mol": 401}
{"bond": "N-H", "radicals_formed": "COC1(C)CSC[N]1 + hydrogen atom, [H]", "bond_dissociation_enthalpy_kj_per_mol": 405}
{"bond": "C-H", "radicals_formed": "[CH2]C1(OC)CSCN1 + hydrogen atom, [H]", "bond_dissociation_enthalpy_kj_per_mol": 430}

**C=COC(S)C=C**

{"bond": "C-O", "radicals_formed": "C=C[O] + C=C[CH]S", "bond_dissociation_enthalpy_kj_per_mol": 199}
{"bond": "C-S", "radicals_formed": "C=C[CH]OC=C + sulfanyl radical, [SH]", "bond_dissociation_enthalpy_kj_per_mol": 243}
{"bond": "C-H", "radicals_formed": "C=CO[C](S)C=C + hydrogen atom, [H]", "bond_dissociation_enthalpy_kj_per_mol": 344}
{"bond": "S-H", "radicals_formed": "C=COC([S])C=C + hydrogen atom, [H]", "bond_dissociation_enthalpy_kj_per_mol": 364}
{"bond": "C-C", "radicals_formed": "C=CO[CH]S + vinyl radical, [CH]=C", "bond_dissociation_enthalpy_kj_per_mol": 400}
{"bond": "C-O", "radicals_formed": "vinyl radical, [CH]=C + C=CC([O])S", "bond_dissociation_enthalpy_kj_per_mol": 407}
{"bond": "C-H", "radicals_formed": "C=[C]OC(S)C=C + hydrogen atom, [H]", "bond_dissociation_enthalpy_kj_per_mol": 459}
{"bond": "C-H", "radicals_formed": "C=[C]C(S)OC=C + hydrogen atom, [H]", "bond_dissociation_enthalpy_kj_per_mol": 462}
{"bond": "C-H", "radicals_formed": "[CH]=COC(S)C=C + hydrogen atom, [H]", "bond_dissociation_enthalpy_kj_per_mol": 470}
{"bond": "C-H", "radicals_formed": "[CH]=CC(S)OC=C + hydrogen atom, [H]", "bond_dissociation_enthalpy_kj_per_mol": 471}

**CSCCc1cccc(N)c1**

{"bond": "C-C", "radicals_formed": "[CH2]SC + [CH2]c1cccc(N)c1", "bond_dissociation_enthalpy_kj_per_mol": 295}
{"bond": "C-S", "radicals_formed": "methyl radical, [CH3] + Nc1cccc(CC[S])c1", "bond_dissociation_enthalpy_kj_per_mol": 309}
{"bond": "C-S", "radicals_formed": "C[S] + [CH2]Cc1cccc(N)c1", "bond_dissociation_enthalpy_kj_per_mol": 309}
{"bond": "C-H", "radicals_formed": "CSC[CH]c1cccc(N)c1 + hydrogen atom, [H]", "bond_dissociation_enthalpy_kj_per_mol": 365}
{"bond": "N-H", "radicals_formed": "CSCCc1cccc([NH])c1 + hydrogen atom, [H]", "bond_dissociation_enthalpy_kj_per_mol": 381}
{"bond": "C-H", "radicals_formed": "CS[CH]Cc1cccc(N)c1 + hydrogen atom, [H]", "bond_dissociation_enthalpy_kj_per_mol": 391}
{"bond": "C-H", "radicals_formed": "[CH2]SCCc1cccc(N)c1 + hydrogen atom, [H]", "bond_dissociation_enthalpy_kj_per_mol": 392}
{"bond": "C-C", "radicals_formed": "[CH2]CSC + Nc1c[c]ccc1", "bond_dissociation_enthalpy_kj_per_mol": 428}
{"bond": "C-N", "radicals_formed": "CSCCc1c[c]ccc1 + amino radical, [NH2]", "bond_dissociation_enthalpy_kj_per_mol": 436}
{"bond": "C-H", "radicals_formed": "CSCCc1c[c]cc(N)c1 + hydrogen atom, [H]", "bond_dissociation_enthalpy_kj_per_mol": 470}
{"bond": "C-H", "radicals_formed": "CSCCc1[c]c(N)ccc1 + hydrogen atom, [H]", "bond_dissociation_enthalpy_kj_per_mol": 473}
{"bond": "C-H", "radicals_formed": "CSCCc1cc[c]c(N)c1 + hydrogen atom, [H]", "bond_dissociation_enthalpy_kj_per_mol": 475}
{"bond": "C-H", "radicals_formed": "CSCCc1[c]ccc(N)c1 + hydrogen atom, [H]", "bond_dissociation_enthalpy_kj_per_mol": 475}

**O=C(O)c1ccc(Cc2ccccc2)o1**

{"bond": "C-H", "radicals_formed": "O=C(O)c1ccc([CH]c2ccccc2)o1 + hydrogen atom, [H]", "bond_dissociation_enthalpy_kj_per_mol": 335}
{"bond": "C-C", "radicals_formed": "[CH2]c1ccc(C(=O)O)o1 + phenyl radical, [c]1ccccc1", "bond_dissociation_enthalpy_kj_per_mol": 366}
{"bond": "C-C", "radicals_formed": "O=C(O)c1cc[c]o1 + benzyl radical, [CH2]c1ccccc1", "bond_dissociation_enthalpy_kj_per_mol": 422}
{"bond": "C-O", "radicals_formed": "O=[C]c1ccc(Cc2ccccc2)o1 + hydroxyl radical, [OH]", "bond_dissociation_enthalpy_kj_per_mol": 453}
{"bond": "O-H", "radicals_formed": "[O]C(=O)c1ccc(Cc2ccccc2)o1 + hydrogen atom, [H]", "bond_dissociation_enthalpy_kj_per_mol": 461}
{"bond": "C-H", "radicals_formed": "O=C(O)c1ccc(Cc2c[c]ccc2)o1 + hydrogen atom, [H]", "bond_dissociation_enthalpy_kj_per_mol": 472}
{"bond": "C-H", "radicals_formed": "O=C(O)c1ccc(Cc2[c]cccc2)o1 + hydrogen atom, [H]", "bond_dissociation_enthalpy_kj_per_mol": 472}
{"bond": "C-H", "radicals_formed": "O=C(O)c1ccc(Cc2cc[c]cc2)o1 + hydrogen atom, [H]", "bond_dissociation_enthalpy_kj_per_mol": 473}
{"bond": "C-C", "radicals_formed": "O=[C]O + [c]1ccc(Cc2ccccc2)o1", "bond_dissociation_enthalpy_kj_per_mol": 474}
{"bond": "C-H", "radicals_formed": "O=C(O)c1[c]cc(Cc2ccccc2)o1 + hydrogen atom, [H]", "bond_dissociation_enthalpy_kj_per_mol": 504}
{"bond": "C-H", "radicals_formed": "O=C(O)c1c[c]c(Cc2ccccc2)o1 + hydrogen atom, [H]", "bond_dissociation_enthalpy_kj_per_mol": 505}

**CC(=O)ON1CCN(Cl)CC1**

{"bond": "N-O", "radicals_formed": "CC([O])=O + ClN1CC[N]CC1", "bond_dissociation_enthalpy_kj_per_mol": 225}
{"bond": "Cl-N", "radicals_formed": "CC(=O)ON1CC[N]CC1 + chlorine atom, [Cl]", "bond_dissociation_enthalpy_kj_per_mol": 243}
{"bond": "C-O", "radicals_formed": "acetyl radical, C[C]=O + [O]N1CCN(Cl)CC1", "bond_dissociation_enthalpy_kj_per_mol": 278}
{"bond": "C-C", "radicals_formed": "methyl radical, [CH3] + O=[C]ON1CCN(Cl)CC1", "bond_dissociation_enthalpy_kj_per_mol": 385}
{"bond": "C-H", "radicals_formed": "CC(=O)ON1[CH]CN(Cl)CC1 + hydrogen atom, [H]", "bond_dissociation_enthalpy_kj_per_mol": 400}
{"bond": "C-H", "radicals_formed": "[CH2]C(=O)ON1CCN(Cl)CC1 + hydrogen atom, [H]", "bond_dissociation_enthalpy_kj_per_mol": 412}